Conformers of COCCOC(=O)OCC(=O)O (computed, isolated molecules, atoms numbered as in the SMILES, hydrogens last, ±0.1 kcal/mol)

| conformer | shape | relative energy (kcal/mol) |
| --- | --- | --- |
| 1 | C1-O2-C3-C4 -173°; O2-C3-C4-O5 70°; C3-C4-O5-C6 80°; C4-O5-C6-O7 5°; O5-C6-O8-C9 175° | 0.00 |
| 2 | C1-O2-C3-C4 -175°; O2-C3-C4-O5 68°; C3-C4-O5-C6 -110°; C4-O5-C6-O7 -6°; O5-C6-O8-C9 176° | 0.84 |
| 3 | C1-O2-C3-C4 -177°; O2-C3-C4-O5 73°; C3-C4-O5-C6 -175°; C4-O5-C6-O7 0°; O5-C6-O8-C9 179° | 1.22 |
| 4 | C1-O2-C3-C4 178°; O2-C3-C4-O5 175°; C3-C4-O5-C6 83°; C4-O5-C6-O7 1°; O5-C6-O8-C9 178° | 1.35 |
| 5 | C1-O2-C3-C4 180°; O2-C3-C4-O5 -180°; C3-C4-O5-C6 -179°; C4-O5-C6-O7 -1°; O5-C6-O8-C9 -178° | 1.54 |